## Tautomeric equilibria (calculated, isolated molecules, 298.15 K, ±0.03 eV)

| tautomer A | tautomer B | ΔH (A to B) (eV) | ΔG (A to B) (eV) | B at equilibrium (%) |
| --- | --- | --- | --- | --- |
| O=Cc1cccc(C=CC=[N+]([O-])O)c1 | O=Cc1cccc(C=CC[N+](=O)[O-])c1 | -0.216 | -0.224 | >99 |
| C=CC(CC(=C)O)OCC=CCc1ccccc1 | C=CC(CC(C)=O)OCC=CCc1ccccc1 | -0.468 | -0.484 | >99 |
| C=CC(C=C(C)O)OCC=CCc1ccccc1 | C=CC(CC(C)=O)OCC=CCc1ccccc1 | -0.483 | -0.490 | >99 |
| OC(O)=C1COC(F)C1 | O=C(O)C1COC(F)C1 | -1.090 | -1.071 | >99 |
| COC(=O)C1=C(N(C)C)C=CCC1=N | COC(=O)c1c(N)cccc1N(C)C | -1.120 | -1.100 | >99 |
| COC(=O)C1C(=N)C=CC=C1N(C)C | COC(=O)c1c(N)cccc1N(C)C | -1.037 | -1.023 | >99 |